Bond lengths and angles (computed, isolated molecules, atoms numbered as in the SMILES, hydrogens last):

OB(O)c1cocn1:

bond: length (Å)
- O1-B2: 1.369
- B2-O3: 1.359
- B2-C4: 1.550
- C4:C5: 1.356
- C5:O6: 1.360
- O6:C7: 1.357
- C7:N8: 1.284
- N8:C4: 1.406

angle: value (degrees)
- O1-B2-O3: 125.0
- O1-B2-C4: 116.2
- O3-B2-C4: 118.8
- B2-C4-C5: 127.5
- B2-C4-N8: 125.0
- C5-C4-N8: 107.5
- C4-C5-O6: 109.3
- C5-O6-C7: 103.6
- O6-C7-N8: 115.1
- C7-N8-C4: 104.4

OB(O)c1csc(S)c1:

bond: length (Å)
- O1-B2: 1.367
- B2-O3: 1.361
- B2-C4: 1.556
- C4:C5: 1.376
- C5:S6: 1.704
- S6:C7: 1.723
- C7-S8: 1.754
- C7:C9: 1.368
- C9:C4: 1.428

angle: value (degrees)
- O1-B2-O3: 118.1
- O1-B2-C4: 123.7
- O3-B2-C4: 118.2
- B2-C4-C5: 122.5
- B2-C4-C9: 126.8
- C5-C4-C9: 110.6
- C4-C5-S6: 112.9
- C5-S6-C7: 91.9
- S6-C7-S8: 122.0
- S6-C7-C9: 110.8
- S8-C7-C9: 127.1
- C7-C9-C4: 113.7

OB(O)c1n[nH]cc1/C=N/c1cc(Oc2cccnc2)ccn1:

bond: length (Å)
- O1-B2: 1.360
- B2-O3: 1.344
- B2-C4: 1.583
- C4:N5: 1.334
- N5:N6: 1.345
- N6:C7: 1.343
- C7:C8: 1.383
- C8-C9: 1.443
- C9=N10: 1.283
- N10-C11: 1.413
- C11:C12: 1.396
- C12:C13: 1.387
- C13-O14: 1.361
- O14-C15: 1.384
- C15:C16: 1.384
- C16:C17: 1.388
- C17:C18: 1.391
- C18:N19: 1.335
- N19:C20: 1.333
- C13:C21: 1.393
- C21:C22: 1.384
- C22:N23: 1.336
- C8:C4: 1.431
- N23:C11: 1.330
- C20:C15: 1.387

angle: value (degrees)
- O1-B2-O3: 119.3
- O1-B2-C4: 118.1
- O3-B2-C4: 122.6
- B2-C4-N5: 117.3
- B2-C4-C8: 133.1
- N5-C4-C8: 109.6
- C4-N5-N6: 106.0
- N5-N6-C7: 112.9
- N6-C7-C8: 106.4
- C7-C8-C9: 124.0
- C7-C8-C4: 105.1
- C9-C8-C4: 130.9
- C8-C9-N10: 122.2
- C9-N10-C11: 118.4